Reaction enthalpies from bond strengths (computed, gas phase, 298.15 K, bond dissociation enthalpies in kJ/mol, machine-learned potential, ±1.9 kJ/mol):

NCNCCO + chlorine, ClCl -> hydrogen chloride, Cl + NCNCC(O)Cl; broken H-C in NCNCCO 393.5, Cl-Cl in chlorine, ClCl 242.0; formed H-Cl in hydrogen chloride, Cl 431.1, C-Cl in NCNCC(O)Cl 349.8; ΔH 635.5 - 780.9 = -145.4 kJ/mol